Conformers (computed, isolated molecules, atoms numbered as in the SMILES, hydrogens last, ±0.1 kcal/mol):

CC[C@@H]1[C@@H](P(C)C)[C@@H](C(=O)N[C@@H]2CCCO2)[C@@](CC)(CN)[C@H]1C=O:

conformer: shape, energy above the lowest (kcal/mol)
1: C1-C2-C3-C4 -176°; C3-C4-P5-C6 -77°; C4-C8-C9-O10 53°; C8-C9-N11-C12 -175°; C9-N11-C12-C13 -78°, 0.00
2: C1-C2-C3-C4 -173°; C3-C4-P5-C6 -77°; C4-C8-C9-O10 44°; C8-C9-N11-C12 -161°; C9-N11-C12-C13 -155°, 2.63
3: C1-C2-C3-C4 53°; C3-C4-P5-C6 25°; C4-C8-C9-O10 72°; C8-C9-N11-C12 170°; C9-N11-C12-C13 54°; hydrogen bond N21-H···O24 2.26 Å, 3.14
4: C1-C2-C3-C4 64°; C3-C4-P5-C6 -162°; C4-C8-C9-O10 67°; C8-C9-N11-C12 -171°; C9-N11-C12-C13 -147°, 4.63
5: C1-C2-C3-C4 -173°; C3-C4-P5-C6 -71°; C4-C8-C9-O10 56°; C8-C9-N11-C12 -171°; C9-N11-C12-C13 -146°; hydrogen bond N21-H···O24 2.18 Å, 5.03

CC[C@@H]1[C@@H](P(C)C)[C@@H](C(=O)N[C@@H]2CCCO2)[C@](CC)(CN)[C@@H]1C=O:

1: C1-C2-C3-C4 177°; C3-C4-P5-C6 167°; C4-C8-C9-O10 29°; C8-C9-N11-C12 -162°; C9-N11-C12-C13 -147°; hydrogen bond N11-H···N21 2.23 Å, 0.00
2: C1-C2-C3-C4 -179°; C3-C4-P5-C6 18°; C4-C8-C9-O10 49°; C8-C9-N11-C12 179°; C9-N11-C12-C13 -75°, 4.63
3: C1-C2-C3-C4 174°; C3-C4-P5-C6 -83°; C4-C8-C9-O10 49°; C8-C9-N11-C12 -175°; C9-N11-C12-C13 -134°, 5.27
4: C1-C2-C3-C4 61°; C3-C4-P5-C6 -88°; C4-C8-C9-O10 -151°; C8-C9-N11-C12 -176°; C9-N11-C12-C13 -80°, 5.60
5: C1-C2-C3-C4 177°; C3-C4-P5-C6 19°; C4-C8-C9-O10 -143°; C8-C9-N11-C12 -173°; C9-N11-C12-C13 -77°, 6.79

CC[C@@H]1[C@@H](P(C)C)[C@H](C(=O)N[C@@H]2CCCO2)[C@](CC)(CN)[C@@H]1C=O:

1: C1-C2-C3-C4 -169°; C3-C4-P5-C6 151°; C4-C8-C9-O10 140°; C8-C9-N11-C12 -168°; C9-N11-C12-C13 -86°; hydrogen bond N11-H···N21 1.96 Å; hydrogen bond N21-H···O24 2.04 Å, 0.00
2: C1-C2-C3-C4 -96°; C3-C4-P5-C6 -90°; C4-C8-C9-O10 133°; C8-C9-N11-C12 -166°; C9-N11-C12-C13 -158°; hydrogen bond N11-H···N21 2.12 Å; hydrogen bond N21-H···O16 2.24 Å, 0.94
3: C1-C2-C3-C4 175°; C3-C4-P5-C6 24°; C4-C8-C9-O10 -36°; C8-C9-N11-C12 -173°; C9-N11-C12-C13 -77°, 1.04
4: C1-C2-C3-C4 179°; C3-C4-P5-C6 -173°; C4-C8-C9-O10 -38°; C8-C9-N11-C12 -172°; C9-N11-C12-C13 -136°, 2.82
5: C1-C2-C3-C4 -172°; C3-C4-P5-C6 -85°; C4-C8-C9-O10 131°; C8-C9-N11-C12 -168°; C9-N11-C12-C13 -149°; hydrogen bond N11-H···N21 1.96 Å; hydrogen bond N21-H···O24 2.01 Å, 3.20

CC[C@@H]1[C@@H](S(N)(=O)=O)C[C@@H](OC)CCN1C(F)(F)F:

1: C1-C2-C3-C4 -170°; C3-C4-S5-N6 71°; C4-S5-N6-H27 -128°; C9-C10-O11-C12 -166°; C14-N15-C16-F17 89°, 0.00
2: C1-C2-C3-C4 -173°; C3-C4-S5-N6 73°; C4-S5-N6-H27 67°; C9-C10-O11-C12 -79°; C14-N15-C16-F17 100°, 0.03
3: C1-C2-C3-C4 -170°; C3-C4-S5-N6 71°; C4-S5-N6-H27 109°; C9-C10-O11-C12 61°; C14-N15-C16-F17 -32°, 1.60
4: C1-C2-C3-C4 60°; C3-C4-S5-N6 177°; C4-S5-N6-H27 -110°; C9-C10-O11-C12 -169°; C14-N15-C16-F17 -155°, 2.19
5: C1-C2-C3-C4 -73°; C3-C4-S5-N6 -170°; C4-S5-N6-H27 -113°; C9-C10-O11-C12 -165°; C14-N15-C16-F17 51°, 2.48

CC[C@@H]1[C@@H](S(N)(=O)=O)C[C@H](OC)CCN1C(F)(F)F:

1: C1-C2-C3-C4 -167°; C3-C4-S5-N6 -175°; C4-S5-N6-H27 116°; C9-C10-O11-C12 79°; C14-N15-C16-F17 110°, 0.00
2: C1-C2-C3-C4 175°; C3-C4-S5-N6 -82°; C4-S5-N6-H27 -115°; C9-C10-O11-C12 80°; C14-N15-C16-F17 69°, 0.87
3: C1-C2-C3-C4 -167°; C3-C4-S5-N6 -47°; C4-S5-N6-H27 106°; C9-C10-O11-C12 81°; C14-N15-C16-F17 -45°, 1.23
4: C1-C2-C3-C4 -80°; C3-C4-S5-N6 -63°; C4-S5-N6-H27 123°; C9-C10-O11-C12 167°; C14-N15-C16-F17 -69°, 1.53
5: C1-C2-C3-C4 -167°; C3-C4-S5-N6 -48°; C4-S5-N6-H27 -126°; C9-C10-O11-C12 -69°; C14-N15-C16-F17 -165°, 3.95

CC[C@@H]1[C@H](S(N)(=O)=O)C[C@@H](OC)CCN1C(F)(F)F:

1: C1-C2-C3-C4 -165°; C3-C4-S5-N6 60°; C4-S5-N6-H27 105°; C9-C10-O11-C12 -68°; C14-N15-C16-F17 71°, 0.00
2: C1-C2-C3-C4 -166°; C3-C4-S5-N6 163°; C4-S5-N6-H27 138°; C9-C10-O11-C12 -73°; C14-N15-C16-F17 86°, 0.81
3: C1-C2-C3-C4 -166°; C3-C4-S5-N6 165°; C4-S5-N6-H27 -108°; C9-C10-O11-C12 -168°; C14-N15-C16-F17 71°, 1.01
4: C1-C2-C3-C4 -166°; C3-C4-S5-N6 162°; C4-S5-N6-H27 68°; C9-C10-O11-C12 -168°; C14-N15-C16-F17 -169°, 1.87
5: C1-C2-C3-C4 -163°; C3-C4-S5-N6 57°; C4-S5-N6-H27 -128°; C9-C10-O11-C12 -169°; C14-N15-C16-F17 -157°, 2.74